Calculated conformers of C#Cc1c(C)cc2c(c1P(C)C)[C@H](SC)[C@H](C(=O)OC)[C@@H]2C (isolated molecules, atoms numbered as in the SMILES, hydrogens last, from a machine-learned potential, ±0.004 eV)

conformer,shape,ΔE (eV)
1,C8-C9-P10-C11 -132°; C8-C13-S14-C15 140°; C13-C16-C17-O18 26°; C16-C17-O19-C20 -176°,0.000
2,C8-C9-P10-C11 -134°; C8-C13-S14-C15 -54°; C13-C16-C17-O18 -99°; C16-C17-O19-C20 -172°,0.071